Tautomeric equilibria, computed (isolated molecules, 298.15 K, machine-learned potential, ±0.3 kcal/mol)

{"tautomer_a": "C=C(C)NC(=O)O", "tautomer_b": "CC(C)=NC(=O)O", "delta_h_a_to_b_kcal_per_mol": 2.0, "delta_g_a_to_b_kcal_per_mol": 1.0}
{"tautomer_a": "C=C(C)NC(=O)O", "tautomer_b": "C=C(C)N=C(O)O", "delta_h_a_to_b_kcal_per_mol": 17.3, "delta_g_a_to_b_kcal_per_mol": 17.7}